Computed geometry (gas phase, Å, at the energy minimum)

O=Cc1cc(Cc2ccccc2)oc1C(=O)O, C13H10O4

27
C13H10O4
C 1.6009 -3.6872 -1.1707
H 1.0894 0.4522 -0.6223
H 2.3198 -4.3516 -1.6284
H 1.9551 2.9678 -0.9543
O -2.8419 3.5503 1.8762
H 0.3693 -3.5494 -2.9236
O 0.9915 4.5769 -0.2474
C -0.7882 0.3925 0.4730
H -2.2277 -1.1258 0.1920
C 1.0916 3.3718 -0.4083
H -1.3531 -1.2222 1.7072
H 0.9639 -2.1243 1.7689
C -1.8016 3.7161 1.3004
H -0.4234 4.8730 0.6076
C 0.2897 0.9656 -0.1171
O -1.2740 4.9167 1.0992
C -0.2643 -1.9772 0.0171
H 2.6106 -3.6373 0.7238
C -1.0314 2.5541 0.7705
C -0.4212 -2.3846 -1.3060
C -1.2393 -1.0161 0.6413
C 0.5051 -3.2362 -1.8982
H -1.2740 -2.0350 -1.8736
C 1.7642 -3.2859 0.1509
C 0.8358 -2.4352 0.7399
C 0.1435 2.3778 0.0719
O -1.5904 1.3529 1.0099

Rotational constants (GHz): 1.134, 0.222, 0.199

CC(C)CNC(=O)OCC(C)C, C9H19NO2

31
C9H19NO2
H 1.1057 -2.0020 1.1627
O -0.9425 -0.6870 0.3779
H 2.9399 -4.0473 -0.0990
H -1.5628 2.6212 -1.0813
C -3.4343 2.7438 0.9298
C 2.3971 -2.1453 -2.0408
C 1.6951 -1.6358 0.3232
H -1.3851 3.7276 2.4986
C -1.5554 1.7977 -0.3675
H 1.2704 -4.3281 0.4031
H -4.0883 1.9474 0.5750
H -2.2128 1.0041 -0.7178
C 1.8984 -3.9988 -0.4246
C -0.0400 0.0489 0.0444
H 1.7747 -4.7047 -1.2449
C -1.0774 3.3970 1.5067
H 2.1445 -1.1363 -2.3669
N 1.2737 -0.2770 0.0546
H -3.5326 3.5927 0.2499
O -0.2016 1.3225 -0.3803
H -0.0403 3.0707 1.5621
H -3.7893 3.0613 1.9092
C -1.9846 2.2823 1.0053
H 0.4883 -2.5616 -1.1560
H -1.1259 4.2582 0.8364
H 2.7409 -1.6035 0.6355
C 1.5406 -2.5854 -0.8621
H 3.4560 -2.1631 -1.7716
H -1.9211 1.4301 1.6853
H 2.2599 -2.8118 -2.8917
H 1.9088 0.3821 -0.3550

Rotational constants (GHz): 2.506, 0.342, 0.333

CC(=O)O/C=C/C=N/[SiH3], C5H9NO2Si

18
C5H9NO2Si
H -3.0267 3.4447 -0.6337
C 0.1168 -0.5437 0.3014
H -2.2667 3.8509 -2.8868
H -1.6376 1.3438 0.0144
C 1.9990 -3.4988 1.2331
O 1.0952 -1.4944 0.4081
C -0.7398 1.5289 -0.5941
N -0.6150 2.5535 -1.3410
H 2.7976 -3.0207 1.7979
C 0.8183 -2.5839 1.1942
H 1.2064 0.6521 -1.0586
H -0.7722 -0.7268 0.8874
H 2.3663 -3.6789 0.2263
H -1.2843 5.0582 -1.0570
C 0.2992 0.5177 -0.4869
H 1.7173 -4.4285 1.7129
Si -1.8486 3.7642 -1.4772
O -0.2254 -2.7381 1.7597

Rotational constants (GHz): 7.212, 0.373, 0.357